# Calculated geometry (isolated molecules, Å, at the energy minimum)

## NCCc1cccc(F)c1, C8H10FN

20
C8H10FN
H 2.0052 0.2773 -0.8371
H 0.8202 1.1947 1.5713
C 1.2288 -0.4481 -0.6370
C -0.7407 -2.2876 -0.1162
C 1.5605 -1.7815 -0.4161
H -1.3777 1.4943 -1.3735
F -1.7108 -3.1834 0.1368
C -1.0966 -0.9706 -0.3325
H -2.1403 -0.6894 -0.2977
H 2.5949 -2.0919 -0.4492
H 0.4021 2.6283 2.2072
H -1.5252 1.6153 1.0794
C 0.5722 -2.7218 -0.1514
H 0.3300 1.9387 -1.3075
N 0.5421 2.1390 1.3339
C -0.4674 1.4189 -0.7771
H 0.7999 -3.7621 0.0242
C -0.6965 2.1142 0.5619
H -1.0001 3.1449 0.3783
C -0.1007 -0.0289 -0.5976

Rotational constants (GHz): 2.410, 0.839, 0.716

## NCCc1cccc(N)c1, C8H12N2

22
C8H12N2
H -3.6270 1.1142 1.3737
H -3.4176 0.4577 -0.9393
N -2.7203 0.7458 1.6070
C 2.3976 -1.0322 0.0076
H 2.4225 0.8983 -0.9218
H 3.4795 -1.0232 0.1435
H 2.1464 0.9295 0.8218
H 0.5791 0.1730 -2.4675
H 0.7985 -1.7437 1.0523
C -0.4683 0.6331 0.7186
C 1.8980 0.4058 -0.1016
C 0.4144 0.4653 -0.3443
C -1.8507 0.6361 0.5186
H -0.0746 0.7566 1.7207
H 2.1883 -1.5485 -0.9373
C -0.0972 0.2966 -1.6320
H -1.8674 0.1714 -2.8349
C -1.4712 0.2968 -1.8368
C -2.3484 0.4628 -0.7729
H 2.1423 -2.6334 1.2530
N 1.8027 -1.6847 1.1709
H -2.3267 1.2226 2.4008

Rotational constants (GHz): 2.246, 0.910, 0.734

## NCc1cccc(CCC(F)(F)F)c1, C10H12F3N

26
C10H12F3N
H -1.1963 -0.5732 -3.7100
H 0.1098 -0.3097 -4.6427
H 1.3999 1.7779 1.2883
C -0.1153 -0.1452 -0.8206
C -0.4515 -0.1190 0.5299
H -1.5067 1.0877 1.9456
F -0.5932 2.8465 3.6379
C -0.6852 1.1896 1.2359
C 0.3760 2.9340 2.7154
C 0.5708 1.6383 1.9808
C -0.2833 -2.5272 0.5876
C 0.1370 -1.3491 -1.4789
H -0.8019 -1.3150 2.2802
C 0.5225 -1.3595 -2.9370
H -0.0638 0.7769 -1.3851
H -0.9690 1.9540 0.5133
H 1.5852 -1.1244 -3.0258
F 1.4921 3.3088 3.3533
H 0.8706 0.8922 2.7160
H 0.3898 -2.3759 -3.3232
N -0.2118 -0.3419 -3.6851
H -0.3582 -3.4569 1.1341
H 0.2273 -3.4812 -1.2672
C -0.5316 -1.3226 1.2315
F 0.0396 3.9347 1.8898
C 0.0472 -2.5400 -0.7640

Rotational constants (GHz): 1.328, 0.282, 0.250

## NCc1cccc(CCCl)c1, C9H12ClN

23
C9H12ClN
C -0.3894 0.5567 0.9301
H -1.1387 2.9438 -0.2024
N 2.1089 -2.4182 -1.9011
C -0.2751 -1.9299 -0.3444
C -1.2131 -0.4865 1.3453
C -0.4736 1.9110 1.5806
H -0.2119 -2.8920 -0.8322
H -1.7885 -2.5310 1.0478
H 1.1441 1.1384 -0.4523
C -1.1521 -1.7240 0.7124
C 1.4910 -1.0950 -1.9416
H 2.6803 -2.5635 -2.7222
C -1.4546 2.7911 0.8258
H 0.5035 2.3938 1.5884
H 2.2109 -0.2695 -1.9537
C 0.5539 -0.8951 -0.7779
H 0.9218 -1.0312 -2.8714
Cl -1.5758 4.4089 1.5777
H -0.8030 1.8176 2.6150
H 2.7195 -2.4911 -1.0974
H -2.4535 2.3641 0.8317
H -1.8934 -0.3339 2.1734
C 0.4889 0.3356 -0.1314

Rotational constants (GHz): 2.273, 0.374, 0.333

## Nc1cccc(CCBr)c1, C8H10BrN

20
C8H10BrN
Br -3.2952 -2.8884 1.3750
C 0.8364 1.6848 -0.0756
H 2.0146 -0.2998 -2.5556
C -0.7648 -1.6076 0.9503
H 1.6286 3.5501 0.0370
H 0.6448 3.1507 1.3160
C 1.5214 1.3026 -1.2309
C 1.4741 -0.0149 -1.6637
N 0.8287 3.0182 0.3359
C 0.1106 0.7227 0.6279
H -0.4207 1.0112 1.5281
H 2.0895 2.0387 -1.7844
H -2.6652 -0.6366 0.5545
C 0.7481 -0.9687 -0.9595
H -2.2298 -1.8868 -0.6262
C -2.1868 -1.6017 0.4202
H 0.7212 -1.9957 -1.2982
H -0.3424 -2.6056 0.8374
H -0.7767 -1.3731 2.0145
C 0.0636 -0.6003 0.1972

Rotational constants (GHz): 2.687, 0.319, 0.293

## Nc1cccc(CCC(F)(F)F)c1, C9H10F3N

23
C9H10F3N
H 0.1307 1.6166 -1.0680
H 1.7346 -0.8786 -1.2231
C -0.1735 1.2920 -0.0792
H 0.0848 3.8556 -0.2045
H -0.2227 4.2045 1.3903
F 0.2564 -3.6703 -2.0313
H -1.2662 0.1515 3.4288
H -0.6555 2.5071 3.0450
C -0.9561 0.4680 2.4429
N 0.1775 3.5425 0.7470
C -0.9083 -0.4533 1.4028
C 0.9803 -1.6474 -1.0607
C -0.6156 1.7961 2.2302
H -1.1815 -1.4859 1.5744
C -0.4162 -1.0307 -0.9968
F 0.8782 -2.1031 -3.3719
H -0.6359 -0.5399 -1.9447
C 1.1145 -2.6501 -2.1707
C -0.5152 -0.0404 0.1314
F 2.3451 -3.1751 -2.2142
H 1.2181 -2.1589 -0.1288
H -1.1528 -1.8219 -0.8594
C -0.2209 2.2218 0.9604

Rotational constants (GHz): 1.851, 0.328, 0.300